Bond strengths of COC(O)C(=O)OCCO, computed (isolated molecules, 298.15 K, some bonds left out, ±2 kJ/mol):

bond: radicals formed, bond dissociation enthalpy (kJ/mol)
- C-O: [CH3] + [O]C(O)C(=O)OCCO, 357.6
- C-O: C[O] + O=C([CH]O)OCCO, 317.2
- C-O: CO[CH]C(=O)OCCO + [OH], 376.8
- C-C: CO[CH]O + O=[C]OCCO, 373.2
- C-O: COC(O)[C]=O + [O]CCO, 427.3
- C-C: [CH2]OC(=O)C(O)OC + [CH2]O, 368.0
- C-O: [CH2]COC(=O)C(O)OC + [OH], 400.5
- C-H: [CH2]OC(O)C(=O)OCCO + [H], 409.9
- C-H: CO[C](O)C(=O)OCCO + [H], 363.8
- O-H: COC([O])C(=O)OCCO + [H], 458.5
- C-H: COC(O)C(=O)O[CH]CO + [H], 417.2
- C-H: COC(O)C(=O)OC[CH]O + [H], 388.9
- O-H: COC(O)C(=O)OCC[O] + [H], 448.2